**Deprotonation enthalpies, computed (gas phase, 298.15 K, machine-learned potential, ±0.6 kcal/mol)**

COC(=O)c1cccc(-c2ccccc2)c1CN

ion formed	atom	deprotonation enthalpy (kcal/mol)
COC(=O)c1cccc(-c2ccccc2)c1C[NH-]	N	385.9

COC(=O)c1cccc(C(C)(C)C)c1NC(C)=O

ion formed	atom	deprotonation enthalpy (kcal/mol)
COC(=O)c1cccc(C(C)(C)C)c1[N-]C(C)=O	N	341.2
[CH2-]C(=O)Nc1c(C(=O)OC)cccc1C(C)(C)C	C	363.7

COC(=O)c1cccc(C(C)=O)c1S

ion formed	atom	deprotonation enthalpy (kcal/mol)
COC(=O)c1cccc(C(C)=O)c1[S-]	S	328.7

COC(=O)c1cccc(CO)c1-c1ccccc1

ion formed	atom	deprotonation enthalpy (kcal/mol)
COC(=O)c1cccc(C[O-])c1-c1ccccc1	O	364.5

COC(=O)c1cccc(OC(C)=O)c1CN

ion formed	atom	deprotonation enthalpy (kcal/mol)
[CH2-]C(=O)Oc1cccc(C(=O)OC)c1CN	C	357.5
COC(=O)c1cccc(OC(C)=O)c1C[NH-]	N	381.7

COC(=O)c1cccc(S(C)(=O)=O)c1[N+](=O)[O-]

ion formed	atom	deprotonation enthalpy (kcal/mol)
[CH2-]S(=O)(=O)c1cccc(C(=O)OC)c1[N+](=O)[O-]	C	353.1